Computed positions (Å) and forces (eV/Å, ±0.009), a distorted molecule. Atoms in the order of the SMILES, hydrogens last

CC[C@@H]1C[C@@H]1/C=C\N:

Energy above the relaxed shape: 1.664 eV

atom,x (Å),y (Å),z (Å),Fx (eV/Å),Fy (eV/Å),Fz (eV/Å)
C1,-0.074,-0.564,2.060,-2.381,-1.276,1.820
C2,-0.934,-1.173,0.905,6.201,-0.317,-0.272
C3,-1.344,-0.131,0.005,-2.919,2.620,-1.650
C4,-1.642,-0.428,-1.508,-0.028,1.755,1.759
C5,-0.448,0.443,-1.080,-1.934,0.101,0.671
C6,0.932,0.016,-1.169,-1.903,-5.128,-4.321
C7,2.004,0.606,-0.821,0.074,3.816,2.909
N8,1.976,1.701,0.081,-4.720,1.094,-0.043
H9,0.317,-1.347,2.764,-0.596,0.525,-0.577
H10,-0.724,0.133,2.651,0.582,-0.531,-0.305
H11,0.763,-0.033,1.758,1.416,1.065,-1.058
H12,-0.137,-1.854,0.373,-1.741,0.845,0.632
H13,-1.675,-1.756,1.278,-2.311,-1.648,0.978
H14,-2.048,0.650,0.506,1.184,-1.368,-1.027
H15,-2.545,-0.002,-1.989,0.991,-0.130,0.392
H16,-1.386,-1.395,-1.791,0.277,-1.585,-0.510
H17,-0.709,1.472,-1.279,0.564,0.364,0.100
H18,1.114,-0.964,-1.815,-0.449,2.033,1.348
H19,2.950,0.324,-1.031,2.705,-1.294,-0.724
H20,2.661,2.357,-0.064,2.285,1.484,-0.429
H21,1.037,2.337,-0.008,2.704,-2.422,0.309

Bond to hydrogen, length, relaxed length, force on H away from its neighbour:
C1–H9 1.123 1.089 -0.935
C1–H10 1.121 1.092 -0.828
C1–H11 1.036 1.090 1.998
C2–H12 1.176 1.092 -1.956
C2–H13 1.014 1.093 2.996
C3–H14 1.165 1.084 -2.075
C4–H15 1.108 1.079 -1.028
C4–H16 1.040 1.082 1.681
C5–H17 1.080 1.085 0.192
C6–H18 1.188 1.081 -2.479
C7–H19 1.009 1.081 3.048
N8–H20 0.959 1.005 2.711
N8–H21 1.138 1.007 -3.610